**Conformers (computed, gas phase, atoms numbered as in the SMILES, hydrogens last, ±0.004 eV)**

**c1ccc(CCC[C@H]2CCCCS[C@H]3C[C@H]23)cc1**

{"conformer": "1", "shape": "C3-C4-C5-C6 -72°; C4-C5-C6-C7 -64°; C5-C6-C7-C8 179°; C6-C7-C8-C9 174°", "delta_e_ev": 0.000}
{"conformer": "2", "shape": "C3-C4-C5-C6 -86°; C4-C5-C6-C7 -177°; C5-C6-C7-C8 -62°; C6-C7-C8-C9 -179°", "delta_e_ev": 0.059}
{"conformer": "3", "shape": "C3-C4-C5-C6 -74°; C4-C5-C6-C7 -63°; C5-C6-C7-C8 179°; C6-C7-C8-C9 175°", "delta_e_ev": 0.066}
{"conformer": "4", "shape": "C3-C4-C5-C6 73°; C4-C5-C6-C7 62°; C5-C6-C7-C8 179°; C6-C7-C8-C9 173°", "delta_e_ev": 0.078}
{"conformer": "5", "shape": "C3-C4-C5-C6 -74°; C4-C5-C6-C7 -65°; C5-C6-C7-C8 175°; C6-C7-C8-C9 65°", "delta_e_ev": 0.086}

**c1ccc(CCC[C@H]2CCCCS[C@H]3C[C@@H]23)cc1**

{"conformer": "1", "shape": "C3-C4-C5-C6 -91°; C4-C5-C6-C7 180°; C5-C6-C7-C8 -176°; C6-C7-C8-C9 177°", "delta_e_ev": 0.000}
{"conformer": "2", "shape": "C3-C4-C5-C6 -105°; C4-C5-C6-C7 62°; C5-C6-C7-C8 -179°; C6-C7-C8-C9 177°", "delta_e_ev": 0.002}
{"conformer": "3", "shape": "C3-C4-C5-C6 -70°; C4-C5-C6-C7 -63°; C5-C6-C7-C8 84°; C6-C7-C8-C9 70°", "delta_e_ev": 0.009}
{"conformer": "4", "shape": "C3-C4-C5-C6 93°; C4-C5-C6-C7 -179°; C5-C6-C7-C8 -59°; C6-C7-C8-C9 -179°", "delta_e_ev": 0.010}

**c1ccc(CCC[C@H]2CCCCS[C@@H]3C[C@H]23)cc1**

{"conformer": "1", "shape": "C3-C4-C5-C6 107°; C4-C5-C6-C7 -62°; C5-C6-C7-C8 173°; C6-C7-C8-C9 65°", "delta_e_ev": 0.000}
{"conformer": "2", "shape": "C3-C4-C5-C6 -97°; C4-C5-C6-C7 -176°; C5-C6-C7-C8 -62°; C6-C7-C8-C9 172°", "delta_e_ev": 0.011}
{"conformer": "3", "shape": "C3-C4-C5-C6 -83°; C4-C5-C6-C7 -179°; C5-C6-C7-C8 -173°; C6-C7-C8-C9 172°", "delta_e_ev": 0.020}
{"conformer": "4", "shape": "C3-C4-C5-C6 -86°; C4-C5-C6-C7 -179°; C5-C6-C7-C8 -177°; C6-C7-C8-C9 -66°", "delta_e_ev": 0.023}
{"conformer": "5", "shape": "C3-C4-C5-C6 17°; C4-C5-C6-C7 178°; C5-C6-C7-C8 -61°; C6-C7-C8-C9 174°", "delta_e_ev": 0.060}

**c1ccc(CCC[C@H]2CCNC2)cc1**

{"conformer": "1", "shape": "C3-C4-C5-C6 -75°; C4-C5-C6-C7 -63°; C5-C6-C7-C8 -178°; C6-C7-C8-C9 -179°", "delta_e_ev": 0.000}
{"conformer": "2", "shape": "C3-C4-C5-C6 -108°; C4-C5-C6-C7 64°; C5-C6-C7-C8 -177°; C6-C7-C8-C9 -179°", "delta_e_ev": 0.007}
{"conformer": "3", "shape": "C3-C4-C5-C6 -72°; C4-C5-C6-C7 -64°; C5-C6-C7-C8 180°; C6-C7-C8-C9 63°", "delta_e_ev": 0.016}
{"conformer": "4", "shape": "C3-C4-C5-C6 72°; C4-C5-C6-C7 64°; C5-C6-C7-C8 -178°; C6-C7-C8-C9 180°", "delta_e_ev": 0.019}
{"conformer": "5", "shape": "C3-C4-C5-C6 -89°; C4-C5-C6-C7 179°; C5-C6-C7-C8 -177°; C6-C7-C8-C9 179°", "delta_e_ev": 0.021}

**c1ccc(CCC[C@H]2CN2)cc1**

{"conformer": "1", "shape": "C3-C4-C5-C6 -98°; C4-C5-C6-C7 67°; C5-C6-C7-C8 70°; C6-C7-C8-C9 -157°", "delta_e_ev": 0.000}
{"conformer": "2", "shape": "C3-C4-C5-C6 -105°; C4-C5-C6-C7 63°; C5-C6-C7-C8 177°; C6-C7-C8-C9 -148°", "delta_e_ev": 0.015}
{"conformer": "3", "shape": "C3-C4-C5-C6 55°; C4-C5-C6-C7 62°; C5-C6-C7-C8 60°; C6-C7-C8-C9 -160°", "delta_e_ev": 0.015}
{"conformer": "4", "shape": "C3-C4-C5-C6 85°; C4-C5-C6-C7 179°; C5-C6-C7-C8 177°; C6-C7-C8-C9 -150°", "delta_e_ev": 0.020}
{"conformer": "5", "shape": "C3-C4-C5-C6 111°; C4-C5-C6-C7 -59°; C5-C6-C7-C8 -63°; C6-C7-C8-C9 -141°", "delta_e_ev": 0.033}

**c1ccc(CCC[C@H]2NCC[C@H]3SC[C@H]23)cc1**

{"conformer": "1", "shape": "C3-C4-C5-C6 -119°; C4-C5-C6-C7 54°; C5-C6-C7-C8 56°; C6-C7-C8-N9 58°; C7 on C8 equatorial; S13 on C12 equatorial; C14 on C15 equatorial", "delta_e_ev": 0.000}
{"conformer": "2", "shape": "C3-C4-C5-C6 -69°; C4-C5-C6-C7 -59°; C5-C6-C7-C8 86°; C6-C7-C8-N9 64°; C7 on C8 equatorial; S13 on C12 equatorial; C14 on C15 equatorial", "delta_e_ev": 0.013}
{"conformer": "3", "shape": "C3-C4-C5-C6 107°; C4-C5-C6-C7 -64°; C5-C6-C7-C8 180°; C6-C7-C8-N9 62°; C7 on C8 equatorial; S13 on C12 equatorial; C14 on C15 equatorial", "delta_e_ev": 0.016}
{"conformer": "4", "shape": "C3-C4-C5-C6 -89°; C4-C5-C6-C7 -178°; C5-C6-C7-C8 176°; C6-C7-C8-N9 66°; C7 on C8 equatorial; S13 on C12 equatorial; C14 on C15 equatorial", "delta_e_ev": 0.018}
{"conformer": "5", "shape": "C3-C4-C5-C6 -76°; C4-C5-C6-C7 -62°; C5-C6-C7-C8 -63°; C6-C7-C8-N9 177°; C7 on C8 equatorial; S13 on C12 equatorial; C14 on C15 equatorial", "delta_e_ev": 0.038}